Calculated reaction thermochemistry (isolated molecules, 298.15 K, from a machine-learned potential, ±3 kJ/mol)

reaction: type | heat of reaction (kJ/mol)
COC(C)=NCC#N + [H][H] ⇌ COC(C)NCC#N: hydrogenation of the C=N bond | -54.8
COC(C)=NCC#N + ClCl ⇌ COC(CCl)=NCC#N + Cl: chlorination of a saturated carbon | -99.0
COC(C)=NCC#N + C ⇌ C#N + CCN=C(C)OC: exchange of groups with methane | 29.9
COC(C)=NCC#N + ClCl ⇌ CC(=NCC#N)OCCl + Cl: chlorination of a saturated carbon | -118.8
COC(C)=NCC#N + O ⇌ COC(C)=NCC(N)=O: addition of water to the C≡N bond | -91.6
O=C(O)Cn1cccc1 + O[N+](=O)[O-] ⇌ O=C(O)Cn1ccc([N+](=O)[O-])c1 + O: nitration of the aromatic ring with nitric acid | -129.6
O=C(O)Cn1cccc1 + ClCl ⇌ O=C(O)Cn1ccc(Cl)c1 + Cl: chlorination of the aromatic ring | -113.8
O=C(O)Cn1cccc1 + C ⇌ CC(=O)O + Cn1cccc1: exchange of groups with methane | 0.6
O=C(O)Cn1cccc1 + ClCl ⇌ O=C(O)C(Cl)n1cccc1 + Cl: chlorination of a saturated carbon | -105.2
O=C(O)Cn1cccc1 + C ⇌ CCn1cccc1 + O=CO: exchange of groups with methane | 23.3
O=C(O)Cn1cccc1 + O[N+](=O)[O-] ⇌ O=C(O)Cn1cccc1[N+](=O)[O-] + O: nitration of the aromatic ring with nitric acid | -127.0
O=C(O)Cn1cccc1 + CO ⇌ COC(=O)Cn1cccc1 + O: esterification with methanol | -21.4
O=C(O)Cn1cccc1 + ClCl ⇌ O=C(O)Cn1cccc1Cl + Cl: chlorination of the aromatic ring | -116.4
C=CN1CCC(O)CC1 + Cl ⇌ CC(Cl)N1CCC(O)CC1: addition of hydrogen chloride to the C=C bond | -73.3
C=CN1CCC(O)CC1 + O ⇌ CC(O)N1CCC(O)CC1: addition of water to the C=C bond | -47.5
C=CN1CCC(O)CC1 ⇌ C=CN1CC=CCC1 + O: loss of water | 43.7
C=CN1CCC(O)CC1 + O ⇌ OCCN1CCC(O)CC1: addition of water to the C=C bond | -22.8
C=CN1CCC(O)CC1 ⇌ C=CN1CCC(=O)CC1 + [H][H]: loss of hydrogen from the alcohol | 65.3
C=CN1CCC(O)CC1 + Br ⇌ OC1CCN(CCBr)CC1: addition of hydrogen bromide to the C=C bond | -48.2
C=CN1CCC(O)CC1 + [H][H] ⇌ CCN1CCC(O)CC1: hydrogenation of the C=C bond | -105.7
C=CN1CCC(O)CC1 + BrBr ⇌ OC1CCN(C(Br)CBr)CC1: addition of bromine to the C=C bond | -124.2
CSc1cc(Cl)on1 + OO ⇌ CS(=O)c1cc(Cl)on1 + O: oxidation of the sulfur atom with hydrogen peroxide | -189.5
CSc1cc(Cl)on1 + ClCl ⇌ CSc1noc(Cl)c1Cl + Cl: chlorination of the aromatic ring | -101.4
CSc1cc(Cl)on1 + ClCl ⇌ ClCSc1cc(Cl)on1 + Cl: chlorination of a saturated carbon | -102.1
CSc1cc(Cl)on1 + O[N+](=O)[O-] ⇌ CSc1noc(Cl)c1[N+](=O)[O-] + O: nitration of the aromatic ring with nitric acid | -91.9
C#CC1CC1OCC + ClCl ⇌ C#CC1C(Cl)C1OCC + Cl: chlorination of a saturated carbon | -110.9
C#CC1CC1OCC + C ⇌ C#C + CCOC1CC1C: exchange of groups with methane | 32.7
C#CC1CC1OCC + [H][H] ⇌ C#CC(C)COCC: opening of the three-membered ring with hydrogen | -150.1
C#CC1CC1OCC + ClCl ⇌ C#CC1CC1OCCCl + Cl: chlorination of a saturated carbon | -113.3
C#CC1CC1OCC + [H][H] ⇌ C=CC1CC1OCC: hydrogenation of the C#C bond to C=C | -163.2
C#CC1CC1OCC + [H][H] ⇌ C#CCCCOCC: opening of the three-membered ring with hydrogen | -148.1
ON=Cc1cnsc1 + [H][H] ⇌ ONCc1cnsc1: hydrogenation of the C=N bond | -50.4
ON=Cc1cnsc1 + ClCl ⇌ ON=Cc1csnc1Cl + Cl: chlorination of the aromatic ring | -120.3
ON=Cc1cnsc1 + C ⇌ C=NO + Cc1cnsc1: exchange of groups with methane | 32.3
ON=Cc1cnsc1 + ClCl ⇌ ON=Cc1cnsc1Cl + Cl: chlorination of the aromatic ring | -102.3
ON=Cc1cnsc1 + O[N+](=O)[O-] ⇌ O=[N+]([O-])c1sncc1C=NO + O: nitration of the aromatic ring with nitric acid | -92.3
ON=Cc1cnsc1 + O[N+](=O)[O-] ⇌ O=[N+]([O-])c1nscc1C=NO + O: nitration of the aromatic ring with nitric acid | -97.2
FC(F)(F)CC=CBr + C=CC=C ⇌ FC(F)(F)CC1CC=CCC1Br: Diels-Alder reaction with 1,3-butadiene | -179.8
FC(F)(F)CC=CBr + BrBr ⇌ FC(F)(F)CC(Br)C(Br)Br: addition of bromine to the C=C bond | -95.1
FC(F)(F)CC=CBr + Cl ⇌ FC(F)(F)CCC(Cl)Br: addition of hydrogen chloride to the C=C bond | -57.1
FC(F)(F)CC=CBr + ClCl ⇌ FC(F)(F)C(Cl)C=CBr + Cl: chlorination of a saturated carbon | -99.4
FC(F)(F)CC=CBr + C ⇌ C=CBr + CCC(F)(F)F: exchange of groups with methane | 13.7
FC(F)(F)CC=CBr + O ⇌ OC(Br)CCC(F)(F)F: addition of water to the C=C bond | -62.6
FC(F)(F)CC=CBr + O ⇌ OC(CBr)CC(F)(F)F: addition of water to the C=C bond | -51.6
FC(F)(F)CC=CBr + C ⇌ CC(F)(F)F + CC=CBr: exchange of groups with methane | -0.4
CCN=C=S + ClCl ⇌ CC(Cl)N=C=S + Cl: chlorination of a saturated carbon | -120.4
CCN=C=S + ClCl ⇌ S=C=NCCCl + Cl: chlorination of a saturated carbon | -112.5
CCN=C=S + C ⇌ CC + CN=C=S: exchange of groups with methane | 19.0
CC(=O)C1CC1=O + C#N ⇌ CC(=O)C1CC1(O)C#N: addition of hydrogen cyanide to the carbonyl group | -112.7
CC(=O)C1CC1=O + CN ⇌ CN=C(C)C1CC1=O + O: imine formation with methylamine | 0.7
CC(=O)C1CC1=O + O ⇌ CC(O)(O)C1CC1=O: hydration of the carbonyl group | -16.0
CC(=O)C1CC1=O + NO ⇌ CC(=NO)C1CC1=O + O: oxime formation | -36.7
CC(=O)C1CC1=O + CO ⇌ COC1(O)CC1C(C)=O: addition of methanol to the carbonyl group | -98.4
CC(=O)C1CC1=O + O ⇌ CC(=O)C1CC1(O)O: hydration of the carbonyl group | -75.2
CC(=O)C1CC1=O + C ⇌ CC1CC1=O + CC=O: exchange of groups with methane | 46.4
CC(=O)C1CC1=O + ClCl ⇌ CC(=O)C1(Cl)CC1=O + Cl: chlorination of a saturated carbon | -104.7
NC(=O)CNCC(=O)O + ClCl ⇌ NC(=O)CNC(Cl)C(=O)O + Cl: chlorination of a saturated carbon | -124.0
NC(=O)CNCC(=O)O + CO ⇌ COC(=O)CNCC(N)=O + O: esterification with methanol | -21.7
NC(=O)CNCC(=O)O + C ⇌ CCNCC(=O)O + NC=O: exchange of groups with methane | 40.1
NC(=O)CNCC(=O)O + O ⇌ N + O=C(O)CNCC(=O)O: hydrolysis of the C(=O)-N bond | 16.4
NC(=O)CNCC(=O)O + CN ⇌ CNC(=O)CNCC(N)=O + O: condensation of the acid with methylamine | -29.9
NC(=O)CNCC(=O)O ⇌ CNCC(N)=O + O=C=O: loss of carbon dioxide | -24.8
NC(=O)CNCC(=O)O + C ⇌ CC(N)=O + CNCC(=O)O: exchange of groups with methane | 24.3
NC(=O)CNCC(=O)O + ClCl ⇌ NC(=O)C(Cl)NCC(=O)O + Cl: chlorination of a saturated carbon | -121.4
C#CCOCC + C ⇌ C#CC + CCOC: exchange of groups with methane | 6.9
C#CCOCC + [H][H] ⇌ C=CCOCC: hydrogenation of the C#C bond to C=C | -176.0
C#CCOCC + ClCl ⇌ C#CCOCCCl + Cl: chlorination of a saturated carbon | -114.0
C#CCOCC + ClCl ⇌ C#CCOC(C)Cl + Cl: chlorination of a saturated carbon | -145.9
C#Cc1ncc(F)cn1 + ClCl ⇌ C#Cc1ncc(F)c(Cl)n1 + Cl: chlorination of the aromatic ring | -118.8
C#Cc1ncc(F)cn1 + [H][H] ⇌ C=Cc1ncc(F)cn1: hydrogenation of the C#C bond to C=C | -195.2
C#Cc1ncc(F)cn1 + O[N+](=O)[O-] ⇌ C#Cc1ncc(F)c([N+](=O)[O-])n1 + O: nitration of the aromatic ring with nitric acid | -85.0
C#Cc1ncc(F)cn1 + C ⇌ C#C + Cc1ncc(F)cn1: exchange of groups with methane | 7.2